## Computed proton affinities of NC(=O)c1c[nH]c(C(=O)O)n1 (gas phase, 298.15 K, from a machine-learned potential, ±0.02 eV)

| ion formed | atom | proton affinity (eV) |
| --- | --- | --- |
| NC(=O)c1c[nH]c(C(=O)O)[nH+]1 | N | 9.331 |
| NC(=[OH+])c1c[nH]c(C(=O)O)n1 | O | 9.234 |
| NC(=O)c1c[nH]c(C(O)=[OH+])n1 | O | 8.434 |
| NC(=O)c1c[nH]c(C(=O)[OH2+])n1 | O | 7.509 |